# Conformers, calculated (gas phase, atoms numbered as in the SMILES, hydrogens last, ±0.004 eV)

## CP(C)[C@]1(N)Cc2c[nH]cc2[C@H](F)[C@H](Cl)C1

conformer: shape, ΔE (eV)
- 1: C1-P2-C4-N5 -72°; P2-C4-N5-H23 -48°, 0.000
- 2: C1-P2-C4-N5 172°; P2-C4-N5-H23 66°, 0.012
- 3: C1-P2-C4-N5 -53°; P2-C4-N5-H23 -173°, 0.031
- 4: C1-P2-C4-N5 -175°; P2-C4-N5-H23 -60°, 0.044
- 5: C1-P2-C4-N5 176°; P2-C4-N5-H23 -79°, 0.052

## CP(C)[C@]1(N)Cc2c[nH]cc2[C@H](F)[C@@H](Cl)C1

- 1: C1-P2-C4-N5 -47°; P2-C4-N5-H23 78°, 0.000
- 2: C1-P2-C4-N5 170°; P2-C4-N5-H23 -177°, 0.017
- 3: C1-P2-C4-N5 -44°; P2-C4-N5-H23 -60°, 0.028
- 4: C1-P2-C4-N5 -52°; P2-C4-N5-H23 167°, 0.055
- 5: C1-P2-C4-N5 -43°; P2-C4-N5-H23 -168°, 0.062

## CP(C)[C@]1(N)Cc2c[nH]cc2[C@@H](F)[C@@H](Cl)C1

- 1: C1-P2-C4-N5 57°; P2-C4-N5-H23 61°, 0.000
- 2: C1-P2-C4-N5 -76°; P2-C4-N5-H23 -67°, 0.086
- 3: C1-P2-C4-N5 178°; P2-C4-N5-H23 -179°, 0.107
- 4: C1-P2-C4-N5 45°; P2-C4-N5-H23 -75°, 0.107
- 5: C1-P2-C4-N5 62°; P2-C4-N5-H23 62°, 0.129

## C#C[C@]1([C@H](O)CO)N[C@H](C(N)=O)CN1/C=C\[C@H](N)C(N)=O

- 1: C2-C3-C4-O5 -177°; C3-C4-O5-H24 -53°; C3-C4-C6-O7 88°; C4-C6-O7-H27 66°; N8-C9-C10-N11 31°; hydrogen bond N8-H···O5 2.22 Å; hydrogen bond N18-H···O21 2.22 Å; hydrogen bond N20-H···O7 2.11 Å, 0.000
- 2: C2-C3-C4-O5 -15°; C3-C4-O5-H24 111°; C3-C4-C6-O7 73°; C4-C6-O7-H27 49°; N8-C9-C10-N11 -13°; hydrogen bond O5-H···N18 1.92 Å; hydrogen bond O7-H···O5 2.23 Å; hydrogen bond N8-H···O7 2.03 Å; hydrogen bond N18-H···O21 2.12 Å, 0.060
- 3: C2-C3-C4-O5 -51°; C3-C4-O5-H24 60°; C3-C4-C6-O7 -162°; C4-C6-O7-H27 -60°; N8-C9-C10-N11 -11°, 0.075
- 4: C2-C3-C4-O5 -59°; C3-C4-O5-H24 -75°; C3-C4-C6-O7 77°; C4-C6-O7-H27 164°; N8-C9-C10-N11 35°, 0.091
- 5: C2-C3-C4-O5 -62°; C3-C4-O5-H24 -47°; C3-C4-C6-O7 -179°; C4-C6-O7-H27 -46°; N8-C9-C10-N11 33°; hydrogen bond O7-H···O5 2.27 Å, 0.130